Computed conformers of CC(=O)N/C=C/OCc1ccc(C#N)cc1 (isolated molecules, atoms numbered as in the SMILES, hydrogens last, ±0.1 kcal/mol)

conformer,shape,relative energy (kcal/mol)
1,C1-C2-N4-C5 179°; C2-N4-C5-C6 179°; C5-C6-O7-C8 1°; C6-O7-C8-C9 -73°; O7-C8-C9-C10 -38°,0.00
2,C1-C2-N4-C5 -178°; C2-N4-C5-C6 179°; C5-C6-O7-C8 0°; C6-O7-C8-C9 -73°; O7-C8-C9-C10 -42°,0.05
3,C1-C2-N4-C5 -178°; C2-N4-C5-C6 179°; C5-C6-O7-C8 0°; C6-O7-C8-C9 -180°; O7-C8-C9-C10 -91°,0.51
4,C1-C2-N4-C5 179°; C2-N4-C5-C6 -7°; C5-C6-O7-C8 -144°; C6-O7-C8-C9 69°; O7-C8-C9-C10 -104°,1.22
5,C1-C2-N4-C5 178°; C2-N4-C5-C6 5°; C5-C6-O7-C8 149°; C6-O7-C8-C9 -69°; O7-C8-C9-C10 -59°,1.26